## Conformers of O=C(CCl)c1cccc(Br)c1 (calculated, gas phase, atoms numbered as in the SMILES, hydrogens last, ±0.1 kcal/mol)

{"conformer": "1", "shape": "O1-C2-C3-Cl4 112°; O1-C2-C5-C6 -3°", "relative_energy_kcal_per_mol": 0.00}
{"conformer": "2", "shape": "O1-C2-C3-Cl4 111°; O1-C2-C5-C6 177°", "relative_energy_kcal_per_mol": 0.05}
{"conformer": "3", "shape": "O1-C2-C3-Cl4 1°; O1-C2-C5-C6 0°", "relative_energy_kcal_per_mol": 0.84}
{"conformer": "4", "shape": "O1-C2-C3-Cl4 1°; O1-C2-C5-C6 -180°", "relative_energy_kcal_per_mol": 0.95}